# Reaction enthalpies from bond strengths (calculated, gas phase, 298.15 K, bond dissociation enthalpies in kJ/mol, ±3 kJ/mol)

CN(C)COC(=S)Cc1ccc([N+](=O)[O-])cc1 + ClCl -> Cl + CN(C)COC(=S)Cc1ccc([N+](=O)[O-])c(Cl)c1; broken H-C in CN(C)COC(=S)Cc1ccc([N+](=O)[O-])cc1 482.9, Cl-Cl in ClCl 242.0; formed H-Cl in Cl 431.1, C-Cl in CN(C)COC(=S)Cc1ccc([N+](=O)[O-])c(Cl)c1 388.0; ΔH 724.9 - 819.1 = -94.2 kJ/mol